Conformers (calculated, gas phase, atoms numbered as in the SMILES, hydrogens last, ±0.4 kJ/mol)

C=CC[C@@H](O)[C@H](O)CB(O)O

| conformer | shape | energy above the lowest (kJ/mol) |
| --- | --- | --- |
| 1 | C1-C2-C3-C4 106°; C2-C3-C4-O5 56°; C3-C4-O5-H18 -73°; C3-C4-C6-O7 -177°; C4-C6-O7-H20 46°; hydrogen bond O7-H···O5 2.14 Å; hydrogen bond O11-H···O7 1.93 Å | 0.00 |
| 2 | C1-C2-C3-C4 134°; C2-C3-C4-O5 162°; C3-C4-O5-H18 -66°; C3-C4-C6-O7 -174°; C4-C6-O7-H20 46°; hydrogen bond O7-H···O5 2.10 Å; hydrogen bond O11-H···O7 1.92 Å | 6.77 |
| 3 | C1-C2-C3-C4 122°; C2-C3-C4-O5 59°; C3-C4-O5-H18 76°; C3-C4-C6-O7 -76°; C4-C6-O7-H20 -170°; hydrogen bond O5-H···O7 2.09 Å; hydrogen bond O11-H···O5 1.76 Å | 7.00 |

CNC[C@@H](c1c(Br)cnnc1NC(=O)c1nnsn1)P(C)C

| conformer | shape | energy above the lowest (kJ/mol) |
| --- | --- | --- |
| 1 | C1-N2-C3-C4 176°; N2-C3-C4-C5 136°; C3-C4-C5-C6 60°; N10-C11-N12-C13 -122°; C11-N12-C13-O14 -14°; hydrogen bond N2-H···O14 2.24 Å | 0.00 |
| 2 | C1-N2-C3-C4 57°; N2-C3-C4-C5 40°; C3-C4-C5-C6 -125°; N10-C11-N12-C13 30°; C11-N12-C13-O14 -159° | 0.67 |
| 3 | C1-N2-C3-C4 173°; N2-C3-C4-C5 43°; C3-C4-C5-C6 -121°; N10-C11-N12-C13 76°; C11-N12-C13-O14 1° | 3.81 |
| 4 | C1-N2-C3-C4 179°; N2-C3-C4-C5 141°; C3-C4-C5-C6 -122°; N10-C11-N12-C13 33°; C11-N12-C13-O14 -162° | 4.09 |
| 5 | C1-N2-C3-C4 67°; N2-C3-C4-C5 67°; C3-C4-C5-C6 69°; N10-C11-N12-C13 121°; C11-N12-C13-O14 14° | 8.56 |

CC[C@@H]1CC[C@H](CN)C[C@@H]1SC

| conformer | shape | energy above the lowest (kJ/mol) |
| --- | --- | --- |
| 1 | C1-C2-C3-C4 -61°; C5-C6-C7-N8 174°; C6-C7-N8-H26 -57°; C9-C10-S11-C12 177°; C2 on C3 axial; C7 on C6 equatorial; S11 on C10 equatorial | 0.00 |
| 2 | C1-C2-C3-C4 -60°; C5-C6-C7-N8 63°; C6-C7-N8-H26 -173°; C9-C10-S11-C12 175°; C2 on C3 axial; C7 on C6 equatorial; S11 on C10 equatorial | 0.29 |
| 3 | C1-C2-C3-C4 -60°; C5-C6-C7-N8 63°; C6-C7-N8-H26 58°; C9-C10-S11-C12 177°; C2 on C3 axial; C7 on C6 equatorial; S11 on C10 equatorial | 0.35 |
| 4 | C1-C2-C3-C4 -59°; C5-C6-C7-N8 -62°; C6-C7-N8-H26 -59°; C9-C10-S11-C12 77°; C2 on C3 axial; C7 on C6 equatorial; S11 on C10 equatorial | 2.56 |
| 5 | C1-C2-C3-C4 -180°; C5-C6-C7-N8 -175°; C6-C7-N8-H26 -48°; C9-C10-S11-C12 78°; C2 on C3 equatorial; C7 on C6 axial; S11 on C10 axial | 6.15 |

CC[C@@H]1CC[C@H](CN)C[C@H]1SC

| conformer | shape | energy above the lowest (kJ/mol) |
| --- | --- | --- |
| 1 | C1-C2-C3-C4 -170°; C5-C6-C7-N8 -62°; C6-C7-N8-H26 -167°; C9-C10-S11-C12 -161°; C2 on C3 axial; C7 on C6 equatorial; S11 on C10 axial | 0.00 |
| 2 | C1-C2-C3-C4 -70°; C5-C6-C7-N8 173°; C6-C7-N8-H26 179°; C9-C10-S11-C12 -71° | 9.04 |
| 3 | C1-C2-C3-C4 -70°; C5-C6-C7-N8 171°; C6-C7-N8-H26 -56°; C9-C10-S11-C12 -74° | 10.44 |
| 4 | C1-C2-C3-C4 -71°; C5-C6-C7-N8 58°; C6-C7-N8-H26 65°; C9-C10-S11-C12 -74° | 11.43 |
| 5 | C1-C2-C3-C4 54°; C5-C6-C7-N8 171°; C6-C7-N8-H26 62°; C9-C10-S11-C12 -74° | 13.65 |